Proton affinities, computed (gas phase, 298.15 K, ±2 kJ/mol)

CP(C)c1cnco1

| ion formed | atom | proton affinity (kJ/mol) |
| --- | --- | --- |
| C[PH+](C)c1cnco1 | P | 914 |
| CP(C)c1c[nH+]co1 | N | 899 |

O=C(O)N(O)c1cccs1

| ion formed | atom | proton affinity (kJ/mol) |
| --- | --- | --- |
| OC(=[OH+])N(O)c1cccs1 | O | 850 |
| O=C([OH2+])N(O)c1cccs1 | O | 725 |

CC(=O)NC(CC(C)C)C(=O)NCCl

| ion formed | atom | proton affinity (kJ/mol) |
| --- | --- | --- |
| CC(=[OH+])NC(CC(C)C)C(=O)NCCl | O | 918 |
| CC(=O)NC(CC(C)C)C(=[OH+])NCCl | O | 887 |

C=CSC(S)C=C

| ion formed | atom | proton affinity (kJ/mol) |
| --- | --- | --- |
| C=C[SH+]C(S)C=C | S | 826 |
| C=CSC([SH2+])C=C | S | 804 |

Cc1ccc(C=O)o1

| ion formed | atom | proton affinity (kJ/mol) |
| --- | --- | --- |
| Cc1ccc(C=[OH+])o1 | O | 871 |

O=CC(=O)OC(F)(F)F

| ion formed | atom | proton affinity (kJ/mol) |
| --- | --- | --- |
| O=CC(=[OH+])OC(F)(F)F | O | 717 |
| O=C(C=[OH+])OC(F)(F)F | O | 694 |